Conformers, computed (gas phase, atoms numbered as in the SMILES, hydrogens last, machine-learned potential, ±0.1 kcal/mol)

CC(=O)C[C@@H]1COC(=O)[C@H]1CO

conformer	shape	relative energy (kcal/mol)
1	C1-C2-C4-C5 -179°; C2-C4-C5-C6 -65°; C8-C10-C11-O12 -65°; C10-C11-O12-H24 55°; hydrogen bond O12-H···O9 2.09 Å	0.00
2	C1-C2-C4-C5 -172°; C2-C4-C5-C6 -65°; C8-C10-C11-O12 55°; C10-C11-O12-H24 -74°	0.51
3	C1-C2-C4-C5 64°; C2-C4-C5-C6 178°; C8-C10-C11-O12 62°; C10-C11-O12-H24 -77°	1.18
4	C1-C2-C4-C5 -174°; C2-C4-C5-C6 -159°; C8-C10-C11-O12 -170°; C10-C11-O12-H24 -81°; hydrogen bond O12-H···O3 1.97 Å	1.40
5	C1-C2-C4-C5 -150°; C2-C4-C5-C6 -161°; C8-C10-C11-O12 -165°; C10-C11-O12-H24 -169°	1.94

CC(=O)C[C@@H]1COC(=O)[C@@H]1N(C)C

conformer	shape	relative energy (kcal/mol)
1	C1-C2-C4-C5 -158°; C2-C4-C5-C6 176°; C8-C10-N11-C12 -40°	0.00
2	C1-C2-C4-C5 177°; C2-C4-C5-C6 -74°; C8-C10-N11-C12 -177°	0.10
3	C1-C2-C4-C5 -141°; C2-C4-C5-C6 -170°; C8-C10-N11-C12 166°	0.86
4	C1-C2-C4-C5 -179°; C2-C4-C5-C6 -73°; C8-C10-N11-C12 -33°	1.95
5	C1-C2-C4-C5 131°; C2-C4-C5-C6 60°; C8-C10-N11-C12 -32°	2.44

CC(=O)C[C@@H]1COC(=O)[C@@H]1OC(F)(F)F

conformer	shape	relative energy (kcal/mol)
1	C1-C2-C4-C5 179°; C2-C4-C5-C6 -73°; C8-C10-O11-C12 112°; C10-O11-C12-F13 62°	0.00
2	C1-C2-C4-C5 -169°; C2-C4-C5-C6 -172°; C8-C10-O11-C12 123°; C10-O11-C12-F13 -58°	0.25
3	C1-C2-C4-C5 -147°; C2-C4-C5-C6 -170°; C8-C10-O11-C12 121°; C10-O11-C12-F13 -61°	0.70
4	C1-C2-C4-C5 179°; C2-C4-C5-C6 -72°; C8-C10-O11-C12 75°; C10-O11-C12-F13 -104°	1.84

CC(=O)C[C@@H]1COC(=O)[C@H]1OC(F)(F)F

conformer	shape	relative energy (kcal/mol)
1	C1-C2-C4-C5 -174°; C2-C4-C5-C6 -67°; C8-C10-O11-C12 -114°; C10-O11-C12-F13 178°	0.00
2	C1-C2-C4-C5 169°; C2-C4-C5-C6 66°; C8-C10-O11-C12 -128°; C10-O11-C12-F13 61°	0.05
3	C1-C2-C4-C5 -174°; C2-C4-C5-C6 -67°; C8-C10-O11-C12 77°; C10-O11-C12-F13 79°	1.80
4	C1-C2-C4-C5 177°; C2-C4-C5-C6 -178°; C8-C10-O11-C12 -155°; C10-O11-C12-F13 -64°	2.04